## Calculated conformers (isolated molecules, atoms numbered as in the SMILES, hydrogens last, from a machine-learned potential, ±0.004 eV)

### CC(C)(C)c1c[nH]c2cc(C(F)(F)F)ccc12

| conformer | shape | energy above the lowest (eV) |
| --- | --- | --- |
| 1 | C1-C2-C5-C6 0°; C9-C10-C11-F12 119° | 0.000 |
| 2 | C1-C2-C5-C6 175°; C9-C10-C11-F12 119° | 0.121 |

### CC(C)(C)c1c[nH]c2cc(C(N)=O)ccc12

| conformer | shape | energy above the lowest (eV) |
| --- | --- | --- |
| 1 | C1-C2-C5-C6 -1°; C9-C10-C11-N12 163°; C10-C11-N12-H29 -171° | 0.000 |
| 2 | C1-C2-C5-C6 -120°; C9-C10-C11-N12 20°; C10-C11-N12-H29 171° | 0.037 |
| 3 | C1-C2-C5-C6 -179°; C9-C10-C11-N12 -162°; C10-C11-N12-H29 22° | 0.121 |
| 4 | C1-C2-C5-C6 -180°; C9-C10-C11-N12 21°; C10-C11-N12-H29 26° | 0.160 |

### CC(C)(C)c1c[nH]c2cc(C3CC3)ccc12

| conformer | shape | energy above the lowest (eV) |
| --- | --- | --- |
| 1 | C1-C2-C5-C6 0°; C9-C10-C11-C12 145° | 0.000 |
| 2 | C1-C2-C5-C6 119°; C9-C10-C11-C12 112° | 0.029 |
| 3 | C1-C2-C5-C6 -120°; C9-C10-C11-C12 -63° | 0.038 |
| 4 | C1-C2-C5-C6 -174°; C9-C10-C11-C12 35° | 0.154 |

### CC(C)(C)c1c[nH]c2cc(C=O)ccc12

| conformer | shape | energy above the lowest (eV) |
| --- | --- | --- |
| 1 | C1-C2-C5-C6 0°; C9-C10-C11-O12 0° | 0.000 |
| 2 | C1-C2-C5-C6 -180°; C9-C10-C11-O12 0° | 0.122 |